## Conformers of CN(C)c1cc(C=O)nc(C(=O)O)n1, calculated (gas phase, atoms numbered as in the SMILES, hydrogens last, machine-learned potential, ±0.4 kJ/mol)

conformer: shape, relative energy (kJ/mol)
1: C1-N2-C4-C5 -176°; C5-C6-C7-O8 0°; N9-C10-C11-O12 -180°; C10-C11-O13-H23 0°; hydrogen bond O13-H···N9 1.96 Å, 0.00
2: C1-N2-C4-C5 -174°; C5-C6-C7-O8 0°; N9-C10-C11-O12 -2°; C10-C11-O13-H23 0°; hydrogen bond O13-H···N14 1.95 Å, 6.27
3: C1-N2-C4-C5 -4°; C5-C6-C7-O8 179°; N9-C10-C11-O12 180°; C10-C11-O13-H23 0°; hydrogen bond O13-H···N9 1.95 Å, 12.96
4: C1-N2-C4-C5 171°; C5-C6-C7-O8 1°; N9-C10-C11-O12 178°; C10-C11-O13-H23 180°, 13.03
5: C1-N2-C4-C5 9°; C5-C6-C7-O8 -1°; N9-C10-C11-O12 1°; C10-C11-O13-H23 180°, 14.64